Electron affinities of radicals (computed, gas phase, 298.15 K, from a machine-learned potential, ±1.9 kJ/mol)

| radical | anion | electron affinity (kJ/mol) |
| --- | --- | --- |
| COC1CC1B([O])O | COC1CC1B([O-])O | 301.3 |
| COC1C[C]1C(N)=O | COC1C[C-]1C(N)=O | 180.1 |
| COC1CC1C([NH])=O | COC1CC1C([NH-])=O | 283.0 |
| COC1CC1C=N[O] | COC1CC1C=N[O-] | 161.7 |